Bond strengths of CCCc1cccc(SC)c1 (computed, isolated molecules, 298.15 K, machine-learned potential, ±0.02 eV):

bond: radicals formed; bond dissociation enthalpy (eV)
- C-H: CCCc1[c]ccc(SC)c1 + [H] (hydrogen atom); 4.910
- C-H: CCCc1cc[c]c(SC)c1 + [H] (hydrogen atom); 4.874
- C-H: CCCc1c[c]cc(SC)c1 + [H] (hydrogen atom); 4.868
- C-H: CCCc1[c]c(SC)ccc1 + [H] (hydrogen atom); 4.857
- C-C: [CH2]CC + CSc1c[c]ccc1; 4.453
- C-H: [CH2]CCc1cccc(SC)c1 + [H] (hydrogen atom); 4.402
- C-H: C[CH]Cc1cccc(SC)c1 + [H] (hydrogen atom); 4.293
- C-H: [CH2]Sc1cccc(CCC)c1 + [H] (hydrogen atom); 4.070
- C-C: [CH3] (methyl radical) + [CH2]Cc1cccc(SC)c1; 3.901
- C-H: CC[CH]c1cccc(SC)c1 + [H] (hydrogen atom); 3.810
- C-S: CCCc1c[c]ccc1 + C[S]; 3.740
- C-C: [CH2]C (ethyl radical) + [CH2]c1cccc(SC)c1; 3.330
- C-S: CCCc1cccc([S])c1 + [CH3] (methyl radical); 2.908